Distorted molecules, computed forces (hartree/bohr, ±0.00018) and positions (bohr). Atoms in the order of the SMILES, hydrogens last

## CC(=O)NC(=N)CN(C)C

Energy above the relaxed shape: 0.0533 hartree

23
forces, positions
C 0.0565 -0.0494 -0.0419 4.267 4.290 2.191
C 0.0743 -0.0475 0.0675 1.812 4.342 0.787
O -0.0536 0.0999 -0.0594 1.216 6.271 -0.042
N -0.0820 -0.0124 -0.0367 0.553 2.214 0.828
C 0.0644 -0.0680 0.0403 -1.870 1.856 -0.453
N -0.0040 0.1215 -0.0311 -3.181 3.307 -1.642
C -0.0491 0.0036 0.0442 -2.731 -0.825 -0.194
N 0.0559 -0.0169 -0.0569 -0.832 -2.660 -0.128
C 0.0003 0.0149 0.0564 0.213 -3.001 -2.841
C -0.0201 -0.0250 -0.0076 -1.535 -5.090 0.761
H -0.0195 -0.0214 0.0245 5.668 5.428 0.966
H -0.0094 0.0368 -0.0128 5.009 2.237 2.565
H -0.0079 0.0235 0.0337 4.163 5.055 3.986
H 0.0192 -0.0262 0.0129 1.208 0.606 1.437
H -0.0327 -0.0468 -0.0085 -2.190 5.186 -1.499
H 0.0009 0.0025 -0.0180 -3.564 -0.904 1.780
H 0.0121 -0.0021 0.0018 -4.366 -1.100 -1.495
H 0.0020 0.0068 -0.0117 0.805 -1.146 -3.399
H -0.0173 -0.0064 -0.0184 -1.235 -3.767 -3.978
H 0.0059 -0.0048 0.0011 1.814 -4.250 -2.786
H -0.0071 0.0022 0.0201 -2.179 -4.975 2.657
H 0.0048 0.0072 -0.0021 0.003 -6.461 0.735
H 0.0065 0.0080 0.0028 -3.096 -6.007 -0.340

## C/C=C/C=C/C=C/OC(C)=O

Energy above the relaxed shape: 0.0528 hartree

23
forces, positions
C 0.0007 -0.0003 0.0002 8.625 3.289 4.411
C -0.0007 -0.0003 -0.0003 6.330 1.680 4.091
C 0.0006 0.0001 0.0006 4.659 1.924 2.202
C -0.0028 -0.0010 -0.0016 2.444 0.345 1.916
C 0.0016 0.0038 -0.0030 0.770 0.593 0.014
C 0.0843 -0.0389 0.1263 -1.441 -0.981 -0.277
C -0.0575 0.1323 -0.2084 -3.094 -0.955 -1.895
O -0.0383 -0.0566 0.0286 -5.139 -2.232 -2.370
C 0.0032 0.0123 -0.0106 -6.758 -1.799 -4.322
C 0.0015 -0.0008 0.0014 -8.905 -3.637 -4.229
O 0.0000 -0.0039 0.0043 -6.463 -0.163 -5.864
H -0.0004 0.0003 0.0001 10.338 2.140 4.413
H 0.0000 -0.0002 -0.0003 8.579 4.300 6.208
H -0.0001 0.0002 0.0000 8.779 4.670 2.895
H 0.0001 0.0002 -0.0001 6.010 0.217 5.494
H 0.0001 0.0003 -0.0004 4.954 3.379 0.787
H 0.0000 0.0000 0.0000 2.145 -1.113 3.327
H -0.0008 -0.0002 -0.0006 1.074 2.052 -1.395
H 0.0103 -0.0024 0.0126 -1.791 -2.451 1.104
H -0.0023 -0.0460 0.0511 -2.890 0.732 -3.656
H 0.0001 0.0001 0.0000 -9.925 -3.412 -2.458
H 0.0000 0.0004 0.0000 -8.176 -5.559 -4.285
H 0.0006 0.0005 0.0001 -10.156 -3.304 -5.816